## Bonds broken and formed, calculated (isolated molecules, 298.15 K, bond dissociation enthalpies in kcal/mol, from a machine-learned potential, ±0.5 kcal/mol)

CC(C)CC=O + chloromethane, CCl → CC(C)C(C)C=O + hydrogen chloride, Cl; broken C-H in CC(C)CC=O 90.9, C-Cl in chloromethane, CCl 83.6; formed C-C in CC(C)C(C)C=O 79.3, H-Cl in hydrogen chloride, Cl 103.0; ΔH 174.5 - 182.3 = -7.8 kcal/mol

FC(F)(F)c1nc(-c2ccccc2)co1 + hydrogen chloride, Cl → FC(F)(F)c1nc(Cl)co1 + benzene, c1ccccc1; broken C-C in FC(F)(F)c1nc(-c2ccccc2)co1 126.8, Cl-H in hydrogen chloride, Cl 103.0; formed C-Cl in FC(F)(F)c1nc(Cl)co1 100.0, C-H in benzene, c1ccccc1 112.6; ΔH 229.8 - 212.6 = 17.2 kcal/mol

Fc1ccc(F)o1 + chlorine, ClCl → Fc1cc(Cl)c(F)o1 + hydrogen chloride, Cl; broken C-H in Fc1ccc(F)o1 122.1, Cl-Cl in chlorine, ClCl 57.8; formed C-Cl in Fc1cc(Cl)c(F)o1 100.5, H-Cl in hydrogen chloride, Cl 103.0; ΔH 179.9 - 203.5 = -23.6 kcal/mol

CON1CCN=N1 + methane, C → CN1CCN=N1 + methanol, CO; broken N-O in CON1CCN=N1 49.2, C-H in methane, C 104.7; formed N-C in CN1CCN=N1 77.7, O-H in methanol, CO 104.7; ΔH 153.9 - 182.4 = -28.5 kcal/mol